# Calculated bond lengths and angles of CN(C)c1nccc(O)n1 (gas phase, atoms numbered as in the SMILES, hydrogens last)

bond,length (Å)
C1-N2,1.448
N2-C3,1.449
N2-C4,1.360
C4:N5,1.341
N5:C6,1.334
C6:C7,1.380
C7:C8,1.393
C8-O9,1.343
C8:N10,1.318
N10:C4,1.350
C1-H11,1.084
C1-H12,1.094
C1-H13,1.088
C3-H14,1.088
C3-H15,1.094
C3-H16,1.083
C6-H17,1.083
C7-H18,1.077
O9-H19,0.964

angle,value (degrees)
C1-N2-C3,116.4
C1-N2-C4,119.8
C3-N2-C4,119.5
N2-C4-N5,117.6
N2-C4-N10,116.8
N5-C4-N10,125.6
C4-N5-C6,115.6
N5-C6-C7,124.1
C6-C7-C8,114.7
C7-C8-O9,119.0
C7-C8-N10,123.7
O9-C8-N10,117.3
C8-N10-C4,116.3